Weakest bonds, calculated (gas phase, 298.15 K, from a machine-learned potential, ±2 kJ/mol)

molecule: weakest bond, bond dissociation enthalpy (kJ/mol)
- O=[N+]([O-])COO: O-O, 194.1
- CC(=O)c1ccc(N[N+](=O)[O-])cc1: N-N, 142.5
- CC(=O)CCC(=O)OOC(C)=O: O-O, 150.1